# Conformers of CS[C@H]1C[C@H](N)CCC1=O (calculated, gas phase, atoms numbered as in the SMILES, hydrogens last, from a machine-learned potential, ±0.1 kcal/mol)

{"conformer": "1", "shape": "C1-S2-C3-C4 170°; C4-C5-N6-H18 62°", "relative_energy_kcal_per_mol": 0.00}
{"conformer": "2", "shape": "C1-S2-C3-C4 172°; C4-C5-N6-H18 60°", "relative_energy_kcal_per_mol": 1.68}
{"conformer": "3", "shape": "C1-S2-C3-C4 -63°; C4-C5-N6-H18 61°", "relative_energy_kcal_per_mol": 2.12}
{"conformer": "4", "shape": "C1-S2-C3-C4 82°; C4-C5-N6-H18 179°", "relative_energy_kcal_per_mol": 2.98}
{"conformer": "5", "shape": "C1-S2-C3-C4 172°; C4-C5-N6-H18 -59°", "relative_energy_kcal_per_mol": 3.58}